## Calculated tautomeric equilibria (isolated molecules, 298.15 K, from a machine-learned potential, ±0.016 eV)

tautomer A	tautomer B	ΔH (A to B) (eV)	ΔG (A to B) (eV)
O=Cc1cc(S)n[nH]1	O=Cc1cc(S)[nH]n1	0.009	0.011
O=CC1CC(=S)N=N1	O=Cc1cc(S)[nH]n1	-1.380	-1.379
O=CC1=NNC(=S)C1	O=Cc1cc(S)[nH]n1	-0.383	-0.396
OC=C1C=C(S)N=N1	O=Cc1cc(S)[nH]n1	-0.957	-0.966
OCc1cc(F)n[nH]1	OCc1cc(F)[nH]n1	0.133	0.125
OCc1cc(=S)[nH][nH]1	OCc1cc(S)[nH]n1	-0.491	-0.521
OCC1=NNC(=S)C1	OCc1cc(S)[nH]n1	-0.321	-0.335
OCc1cc(S)n[nH]1	OCc1cc(S)[nH]n1	-0.012	-0.011
OCC1=NN=C(S)C1	OCc1cc(S)[nH]n1	-0.719	-0.722
O=C1CC(S)=NN1	Oc1cc(S)n[nH]1	0.168	0.168
O=C1CC(=S)NN1	Oc1cc(S)n[nH]1	-0.028	-0.058
OC1=NN=C(S)C1	Oc1cc(S)n[nH]1	-0.396	-0.419
Oc1cc(S)[nH]n1	Oc1cc(S)n[nH]1	0.158	0.143
C=CC1=CN=CC(=S)C1	C=Cc1cncc(S)c1	-1.052	-1.077
COC1=CN=CC(=O)C1	COc1cncc(O)c1	-0.767	-0.740